## Bond strengths of CCN1CCOC(N)C1, computed (gas phase, 298.15 K, machine-learned potential, ±2 kJ/mol)

bond: radicals formed, bond dissociation enthalpy (kJ/mol)
- C-C: [CH3] + [CH2]N1CCOC(N)C1, 342.9
- C-N: [CH2]C + NC1C[N]CCO1, 336.5
- C-N: CCN1C[CH]OCC1 + [NH2], 380.7
- C-H: [CH2]CN1CCOC(N)C1 + [H], 423.0
- C-H: C[CH]N1CCOC(N)C1 + [H], 386.9
- C-H: CCN1[CH]COC(N)C1 + [H], 389.1
- C-H: CCN1C[CH]OC(N)C1 + [H], 405.3
- C-H: CCN1CCO[C](N)C1 + [H], 399.7
- N-H: CCN1CCOC([NH])C1 + [H], 430.1
- C-H: CCN1[CH]C(N)OCC1 + [H], 387.6